Enthalpies of isomers (computed, gas phase, 298.15 K, machine-learned potential, ±2 kJ/mol)

C17H24N2O4S:

{"isomer": "CSc1cc([C@@H](C)[C@@H]2CC[C@H](/C=N/O)CN[C@H]2C(=O)O)ccc1O", "enthalpy_above_the_lowest_of_these_kj_per_mol": 0}
{"isomer": "CSc1cc([C@@H](C)[C@@H]2CC[C@H](/C=N/O)CN[C@@H]2C(=O)O)ccc1O", "enthalpy_above_the_lowest_of_these_kj_per_mol": 2}
{"isomer": "CSc1cc([C@@H](C)[C@@H]2CC[C@@H](/C=N\\O)CN[C@H]2C(=O)O)ccc1O", "enthalpy_above_the_lowest_of_these_kj_per_mol": 3}
{"isomer": "CSc1cc([C@@H](C)[C@@H]2CC[C@@H](/C=N\\O)CN[C@@H]2C(=O)O)ccc1O", "enthalpy_above_the_lowest_of_these_kj_per_mol": 4}

C11H16O:

{"isomer": "C=CO[C@@H](/C=C/C(=C)C)C(=C)C", "enthalpy_above_the_lowest_of_these_kj_per_mol": 0}
{"isomer": "C=C[C@@H](O/C=C\\C#CC)C(C)C", "enthalpy_above_the_lowest_of_these_kj_per_mol": 51}

C6H8F2N4O:

{"isomer": "CNc1c(C(N)=O)cnn1C(F)F", "enthalpy_above_the_lowest_of_these_kj_per_mol": 0}
{"isomer": "Nc1ncc(C[C@@H](O)C(F)F)nn1", "enthalpy_above_the_lowest_of_these_kj_per_mol": 64}
{"isomer": "CN(C)c1nc(C(F)F)nn1C=O", "enthalpy_above_the_lowest_of_these_kj_per_mol": 74}
{"isomer": "CC(=O)n1c(CF)nc(NN)c1F", "enthalpy_above_the_lowest_of_these_kj_per_mol": 156}